Enthalpies of homolysis (computed, gas phase, 298.15 K, some bonds left out, machine-learned potential, ±0.5 kcal/mol)

COC(=O)C1CC(C(C)=O)CO1:

| bond | radicals formed | enthalpy of homolysis (kcal/mol) |
| --- | --- | --- |
| C-O | methyl radical, [CH3] + CC(=O)C1COC(C([O])=O)C1 | 89.2 |
| C-O | methoxy radical, C[O] + CC(=O)C1COC([C]=O)C1 | 100.6 |
| C-C | CO[C]=O + CC(=O)C1C[CH]OC1 | 88.0 |
| C-C | COC(=O)C1C[CH]CO1 + acetyl radical, C[C]=O | 82.0 |
| C-C | COC(=O)C1CC([C]=O)CO1 + methyl radical, [CH3] | 85.8 |
| C-H | [CH2]OC(=O)C1CC(C(C)=O)CO1 + hydrogen atom, [H] | 100.5 |
| C-H | COC(=O)[C]1CC(C(C)=O)CO1 + hydrogen atom, [H] | 85.5 |
| C-H | COC(=O)C1[CH]C(C(C)=O)CO1 + hydrogen atom, [H] | 99.2 |
| C-H | COC(=O)C1C[C](C(C)=O)CO1 + hydrogen atom, [H] | 89.3 |
| C-H | [CH2]C(=O)C1COC(C(=O)OC)C1 + hydrogen atom, [H] | 97.2 |
| C-H | COC(=O)C1CC(C(C)=O)[CH]O1 + hydrogen atom, [H] | 93.8 |

COC(=O)C1CC(CN)CO1:

| bond | radicals formed | enthalpy of homolysis (kcal/mol) |
| --- | --- | --- |
| C-O | methyl radical, [CH3] + NCC1COC(C([O])=O)C1 | 87.9 |
| C-O | methoxy radical, C[O] + NCC1COC([C]=O)C1 | 99.2 |
| C-C | CO[C]=O + NCC1C[CH]OC1 | 87.0 |
| C-C | COC(=O)C1C[CH]CO1 + [CH2]N | 81.0 |
| C-N | [CH2]C1COC(C(=O)OC)C1 + amino radical, [NH2] | 85.9 |
| C-H | [CH2]OC(=O)C1CC(CN)CO1 + hydrogen atom, [H] | 99.4 |
| C-H | COC(=O)[C]1CC(CN)CO1 + hydrogen atom, [H] | 84.3 |
| C-H | COC(=O)C1[CH]C(CN)CO1 + hydrogen atom, [H] | 98.8 |
| C-H | COC(=O)C1C[C](CN)CO1 + hydrogen atom, [H] | 97.3 |
| C-H | COC(=O)C1CC([CH]N)CO1 + hydrogen atom, [H] | 91.3 |
| N-H | COC(=O)C1CC(C[NH])CO1 + hydrogen atom, [H] | 100.1 |
| C-H | COC(=O)C1CC(CN)[CH]O1 + hydrogen atom, [H] | 95.3 |

COC(=O)C1CC(Cc2ccccc2)CO1:

| bond | radicals formed | enthalpy of homolysis (kcal/mol) |
| --- | --- | --- |
| C-O | methyl radical, [CH3] + [O]C(=O)C1CC(Cc2ccccc2)CO1 | 87.7 |
| C-O | methoxy radical, C[O] + O=[C]C1CC(Cc2ccccc2)CO1 | 99.5 |
| C-C | CO[C]=O + [CH]1CC(Cc2ccccc2)CO1 | 86.7 |
| C-C | COC(=O)C1C[CH]CO1 + benzyl radical, [CH2]c1ccccc1 | 76.3 |
| C-C | [CH2]C1COC(C(=O)OC)C1 + phenyl radical, [c]1ccccc1 | 103.1 |
| C-H | COC(=O)[C]1CC(Cc2ccccc2)CO1 + hydrogen atom, [H] | 84.1 |
| C-H | COC(=O)C1[CH]C(Cc2ccccc2)CO1 + hydrogen atom, [H] | 98.5 |
| C-H | COC(=O)C1C[C](Cc2ccccc2)CO1 + hydrogen atom, [H] | 95.7 |
| C-H | COC(=O)C1CC([CH]c2ccccc2)CO1 + hydrogen atom, [H] | 88.3 |
| C-H | COC(=O)C1CC(Cc2[c]cccc2)CO1 + hydrogen atom, [H] | 112.5 |
| C-H | COC(=O)C1CC(Cc2c[c]ccc2)CO1 + hydrogen atom, [H] | 112.5 |
| C-H | COC(=O)C1CC(Cc2cc[c]cc2)CO1 + hydrogen atom, [H] | 112.9 |
| C-H | COC(=O)C1CC(Cc2ccccc2)[CH]O1 + hydrogen atom, [H] | 94.4 |

COC(=O)C1CC(Cl)CO1:

| bond | radicals formed | enthalpy of homolysis (kcal/mol) |
| --- | --- | --- |
| C-O | methyl radical, [CH3] + [O]C(=O)C1CC(Cl)CO1 | 88.5 |
| C-O | methoxy radical, C[O] + O=[C]C1CC(Cl)CO1 | 99.7 |
| C-C | CO[C]=O + ClC1C[CH]OC1 | 86.4 |
| C-Cl | COC(=O)C1C[CH]CO1 + chlorine atom, [Cl] | 82.4 |
| C-H | [CH2]OC(=O)C1CC(Cl)CO1 + hydrogen atom, [H] | 99.8 |
| C-H | COC(=O)[C]1CC(Cl)CO1 + hydrogen atom, [H] | 84.6 |
| C-H | COC(=O)C1[CH]C(Cl)CO1 + hydrogen atom, [H] | 97.5 |
| C-H | COC(=O)C1C[C](Cl)CO1 + hydrogen atom, [H] | 96.6 |
| C-H | COC(=O)C1CC(Cl)[CH]O1 + hydrogen atom, [H] | 92.0 |

COC(=O)C1CC(N(C)C)CO1:

| bond | radicals formed | enthalpy of homolysis (kcal/mol) |
| --- | --- | --- |
| C-O | methoxy radical, C[O] + CN(C)C1COC([C]=O)C1 | 99.4 |
| C-C | CO[C]=O + CN(C)C1C[CH]OC1 | 86.6 |
| C-N | COC(=O)C1C[CH]CO1 + C[N]C | 77.9 |
| C-N | C[N]C1COC(C(=O)OC)C1 + methyl radical, [CH3] | 78.3 |
| C-H | [CH2]OC(=O)C1CC(N(C)C)CO1 + hydrogen atom, [H] | 99.5 |
| C-H | COC(=O)[C]1CC(N(C)C)CO1 + hydrogen atom, [H] | 83.8 |
| C-H | COC(=O)C1[CH]C(N(C)C)CO1 + hydrogen atom, [H] | 99.6 |
| C-H | COC(=O)C1C[C](N(C)C)CO1 + hydrogen atom, [H] | 91.5 |
| C-H | [CH2]N(C)C1COC(C(=O)OC)C1 + hydrogen atom, [H] | 93.7 |
| C-H | COC(=O)C1CC(N(C)C)[CH]O1 + hydrogen atom, [H] | 95.7 |

COC(=O)C1CC(OC(C)=O)CO1:

| bond | radicals formed | enthalpy of homolysis (kcal/mol) |
| --- | --- | --- |
| C-O | methoxy radical, C[O] + CC(=O)OC1COC([C]=O)C1 | 99.8 |
| C-C | CO[C]=O + CC(=O)OC1C[CH]OC1 | 87.2 |
| C-O | COC(=O)C1C[CH]CO1 + CC([O])=O | 88.9 |
| C-O | COC(=O)C1CC([O])CO1 + acetyl radical, C[C]=O | 100.9 |
| C-C | COC(=O)C1CC(O[C]=O)CO1 + methyl radical, [CH3] | 95.2 |
| C-H | [CH2]OC(=O)C1CC(OC(C)=O)CO1 + hydrogen atom, [H] | 99.6 |
| C-H | COC(=O)[C]1CC(OC(C)=O)CO1 + hydrogen atom, [H] | 84.8 |
| C-H | COC(=O)C1[CH]C(OC(C)=O)CO1 + hydrogen atom, [H] | 99.6 |
| C-H | COC(=O)C1C[C](OC(C)=O)CO1 + hydrogen atom, [H] | 99.9 |
| C-H | [CH2]C(=O)OC1COC(C(=O)OC)C1 + hydrogen atom, [H] | 98.8 |
| C-H | COC(=O)C1CC(OC(C)=O)[CH]O1 + hydrogen atom, [H] | 94.1 |

COC(=O)C1CC(SC)CO1:

| bond | radicals formed | enthalpy of homolysis (kcal/mol) |
| --- | --- | --- |
| C-O | methyl radical, [CH3] + CSC1COC(C([O])=O)C1 | 88.0 |
| C-O | methoxy radical, C[O] + CSC1COC([C]=O)C1 | 99.8 |
| C-C | CO[C]=O + CSC1C[CH]OC1 | 86.7 |
| C-S | COC(=O)C1C[CH]CO1 + C[S] | 70.7 |
| C-S | COC(=O)C1CC([S])CO1 + methyl radical, [CH3] | 74.1 |
| C-H | [CH2]OC(=O)C1CC(SC)CO1 + hydrogen atom, [H] | 99.6 |
| C-H | COC(=O)[C]1CC(SC)CO1 + hydrogen atom, [H] | 84.7 |
| C-H | COC(=O)C1[CH]C(SC)CO1 + hydrogen atom, [H] | 97.0 |
| C-H | COC(=O)C1C[C](SC)CO1 + hydrogen atom, [H] | 91.9 |
| C-H | [CH2]SC1COC(C(=O)OC)C1 + hydrogen atom, [H] | 94.1 |
| C-H | COC(=O)C1CC(SC)[CH]O1 + hydrogen atom, [H] | 93.9 |

COC(=O)C1CC(c2ccccc2)CO1:

| bond | radicals formed | enthalpy of homolysis (kcal/mol) |
| --- | --- | --- |
| C-O | methyl radical, [CH3] + [O]C(=O)C1CC(c2ccccc2)CO1 | 87.8 |
| C-O | methoxy radical, C[O] + O=[C]C1CC(c2ccccc2)CO1 | 99.6 |
| C-C | CO[C]=O + [CH]1CC(c2ccccc2)CO1 | 86.9 |
| C-C | COC(=O)C1C[CH]CO1 + phenyl radical, [c]1ccccc1 | 100.9 |
| C-H | [CH2]OC(=O)C1CC(c2ccccc2)CO1 + hydrogen atom, [H] | 99.5 |
| C-H | COC(=O)[C]1CC(c2ccccc2)CO1 + hydrogen atom, [H] | 84.3 |
| C-H | COC(=O)C1[CH]C(c2ccccc2)CO1 + hydrogen atom, [H] | 97.7 |
| C-H | COC(=O)C1C[C](c2ccccc2)CO1 + hydrogen atom, [H] | 85.3 |
| C-H | COC(=O)C1CC(c2[c]cccc2)CO1 + hydrogen atom, [H] | 112.1 |
| C-H | COC(=O)C1CC(c2c[c]ccc2)CO1 + hydrogen atom, [H] | 112.6 |
| C-H | COC(=O)C1CC(c2cc[c]cc2)CO1 + hydrogen atom, [H] | 113.0 |
| C-H | COC(=O)C1CC(c2ccccc2)[CH]O1 + hydrogen atom, [H] | 95.0 |